**Proton affinities, computed (gas phase, 298.15 K, from a machine-learned potential, ±0.03 eV)**

**Cc1nc(C(=O)O)[nH]c1C(F)F**

ion formed	atom	proton affinity (eV)
Cc1[nH+]c(C(=O)O)[nH]c1C(F)F	N	9.419
Cc1nc(C(O)=[OH+])[nH]c1C(F)F	O	8.564
Cc1nc(C(=O)[OH2+])[nH]c1C(F)F	O	7.683

**Cc1nc(C(O)C2CCCCC2)c2[nH]cnc2c1C(F)F**

ion formed	atom	proton affinity (eV)
Cc1[nH+]c(C(O)C2CCCCC2)c2[nH]cnc2c1C(F)F	N	10.055
Cc1nc(C(O)C2CCCCC2)c2[nH]c[nH+]c2c1C(F)F	N	9.917

**Cc1nc(CC(C)C(N)=O)c(CO)[nH]1**

ion formed	atom	proton affinity (eV)
Cc1[nH]c(CO)c(CC(C)C(N)=O)[nH+]1	N	10.481

**Cc1nc(CCO)[nH]c1NCc1cccnc1**

ion formed	atom	proton affinity (eV)
Cc1[nH+]c(CCO)[nH]c1NCc1cccnc1	N	10.470
Cc1nc(CCO)[nH]c1NCc1ccc[nH+]c1	N	10.175
Cc1nc(CCO)[nH]c1[NH2+]Cc1cccnc1	N	9.466

**Cc1nc(CCO)ncc1N**

ion formed	atom	proton affinity (eV)
Cc1nc(CCO)[nH+]cc1N	N	10.105
Cc1[nH+]c(CCO)ncc1N	N	10.078
Cc1nc(CCO)ncc1[NH3+]	N	8.728